## Isomers, computed (gas phase, 298.15 K, ±0.7 kcal/mol)

### C14H22N6S

isomer: ΔH relative to the lowest isomer listed (kcal/mol)
CN[C@H]1C[C@H](S)C[C@H]2[C@@H](CCN2/C=N/c2cnccn2)N1: 0.0
CN(C)CCCn1ccc(CSc2ncncn2)c1CN: 1.5
c1nnc2c(n1)CC[C@H]2N[C@]12CNC[C@@H]1CNCCCS2: 22.4

### C10H11NO2

CC(=O)Oc1cccnc1C1CC1: 8.5
C=CCc1ncccc1C(=O)OC: 6.2
O=C(O)c1cccnc1C1CCC1: 0.0